# Calculated enthalpies of homolysis (isolated molecules, 298.15 K, some bonds left out, machine-learned potential, ±2 kJ/mol)

## Sc1ccncc1Cl

| bond | radicals formed | enthalpy of homolysis (kJ/mol) |
| --- | --- | --- |
| C-S | [SH] + Clc1[c]ccnc1 | 376.1 |
| C-Cl | Sc1[c]cncc1 + [Cl] | 405.7 |
| S-H | [S]c1ccncc1Cl + [H] | 358.8 |
| C-H | Sc1[c]cncc1Cl + [H] | 475.4 |
| C-H | Sc1c[c]ncc1Cl + [H] | 453.9 |
| C-H | Sc1ccn[c]c1Cl + [H] | 452.5 |

## CC(=O)Nc1ccc2ccc(Cl)nc2c1

| bond | radicals formed | enthalpy of homolysis (kJ/mol) |
| --- | --- | --- |
| C-C | [CH3] + O=[C]Nc1ccc2ccc(Cl)nc2c1 | 369.5 |
| C-N | C[C]=O + [NH]c1ccc2ccc(Cl)nc2c1 | 347.4 |
| C-N | CC([NH])=O + Clc1ccc2cc[c]cc2n1 | 461.7 |
| C-Cl | CC(=O)Nc1ccc2cc[c]nc2c1 + [Cl] | 386.9 |
| C-H | [CH2]C(=O)Nc1ccc2ccc(Cl)nc2c1 + [H] | 409.8 |
| N-H | CC(=O)[N]c1ccc2ccc(Cl)nc2c1 + [H] | 405.8 |
| C-H | CC(=O)Nc1[c]cc2ccc(Cl)nc2c1 + [H] | 474.6 |
| C-H | CC(=O)Nc1c[c]c2ccc(Cl)nc2c1 + [H] | 473.1 |
| C-H | CC(=O)Nc1ccc2[c]cc(Cl)nc2c1 + [H] | 472.6 |
| C-H | CC(=O)Nc1ccc2c[c]c(Cl)nc2c1 + [H] | 480.2 |
| C-H | CC(=O)Nc1[c]c2nc(Cl)ccc2cc1 + [H] | 484.2 |

## CSCCCC[N+](=O)[O-]

| bond | radicals formed | enthalpy of homolysis (kJ/mol) |
| --- | --- | --- |
| C-S | [CH3] + O=[N+]([O-])CCCC[S] | 308.5 |
| C-S | C[S] + [CH2]CCC[N+](=O)[O-] | 307.0 |
| C-C | [CH2]SC + [CH2]CC[N+](=O)[O-] | 345.7 |
| C-C | [CH2]CSC + [CH2]C[N+](=O)[O-] | 378.7 |
| C-C | [CH2]CCSC + [CH2][N+](=O)[O-] | 382.8 |
| C-H | [CH2]SCCCC[N+](=O)[O-] + [H] | 391.3 |
| C-H | CS[CH]CCC[N+](=O)[O-] + [H] | 387.1 |
| C-H | CSC[CH]CC[N+](=O)[O-] + [H] | 410.4 |
| C-H | CSCC[CH]C[N+](=O)[O-] + [H] | 416.4 |
| C-H | CSCCC[CH][N+](=O)[O-] + [H] | 394.2 |
| C-N | [CH2]CCCSC + O=[N+][O-] | 263.7 |

## N#CC=CC=Cc1ccco1

| bond | radicals formed | enthalpy of homolysis (kJ/mol) |
| --- | --- | --- |
| C-C | [C]#N + [CH]=CC=Cc1ccco1 | 564.7 |
| C-C | [CH]=CC#N + [CH]=Cc1ccco1 | 515.8 |
| C-C | [CH]=CC=CC#N + [c]1ccco1 | 539.8 |
| C-H | N#C[C]=CC=Cc1ccco1 + [H] | 450.5 |
| C-H | N#CC=[C]C=Cc1ccco1 + [H] | 415.2 |
| C-H | N#CC=C[C]=Cc1ccco1 + [H] | 430.7 |
| C-H | N#CC=CC=[C]c1ccco1 + [H] | 449.7 |
| C-H | N#CC=CC=Cc1[c]cco1 + [H] | 502.5 |
| C-H | N#CC=CC=Cc1c[c]co1 + [H] | 503.1 |
| C-H | N#CC=CC=Cc1cc[c]o1 + [H] | 502.3 |

## CC(O)=Cc1ccc(C(F)(F)F)cc1

| bond | radicals formed | enthalpy of homolysis (kJ/mol) |
| --- | --- | --- |
| C-C | [CH3] + O[C]=Cc1ccc(C(F)(F)F)cc1 | 429.8 |
| C-O | C[C]=Cc1ccc(C(F)(F)F)cc1 + [OH] | 455.9 |
| C-C | [CH]=C(C)O + FC(F)(F)c1cc[c]cc1 | 496.9 |
| C-C | CC(O)=Cc1cc[c]cc1 + F[C](F)F | 464.1 |
| C-F | CC(O)=Cc1ccc([C](F)F)cc1 + [F] | 495.9 |
| C-H | [CH2]C(O)=Cc1ccc(C(F)(F)F)cc1 + [H] | 358.6 |
| O-H | CC([O])=Cc1ccc(C(F)(F)F)cc1 + [H] | 323.8 |
| C-H | CC(O)=[C]c1ccc(C(F)(F)F)cc1 + [H] | 445.6 |
| C-H | CC(O)=Cc1[c]cc(C(F)(F)F)cc1 + [H] | 475.2 |
| C-H | CC(O)=Cc1c[c]c(C(F)(F)F)cc1 + [H] | 476.5 |

## COOc1ncccc1C

| bond | radicals formed | enthalpy of homolysis (kJ/mol) |
| --- | --- | --- |
| C-O | [CH3] + Cc1cccnc1O[O] | 298.6 |
| O-O | C[O] + Cc1cccnc1[O] | 84.5 |
| C-O | CO[O] + Cc1[c]nccc1 | 341.3 |
| C-C | COOc1[c]cccn1 + [CH3] | 440.1 |
| C-H | COOc1n[c]ccc1C + [H] | 453.9 |
| C-H | COOc1nc[c]cc1C + [H] | 478.6 |
| C-H | COOc1ncc[c]c1C + [H] | 470.5 |
| C-H | [CH2]c1cccnc1OOC + [H] | 376.0 |